Bonds broken and formed (calculated, gas phase, 298.15 K, bond dissociation enthalpies in kcal/mol, ±0.6 kcal/mol)

NCc1cccc(CCS)c1 + hydrogen peroxide (OO) → NCc1cccc(CO)c1 + OCS; broken C-C in NCc1cccc(CCS)c1 72.1, O-O in hydrogen peroxide (OO) 50.1; formed C-O in NCc1cccc(CO)c1 81.3, C-O in OCS 89.1; ΔH 122.2 - 170.4 = -48.2 kcal/mol

C#Cc1cc2cccc(CN)c2[nH]1 + hydrogen peroxide (OO) → NCO + C#Cc1cc2cccc(O)c2[nH]1; broken C-C in C#Cc1cc2cccc(CN)c2[nH]1 99.9, O-O in hydrogen peroxide (OO) 50.1; formed C-O in NCO 92.4, C-O in C#Cc1cc2cccc(O)c2[nH]1 112.1; ΔH 150.0 - 204.5 = -54.5 kcal/mol

CC(C)CC(=O)O + hydrogen sulfide (S) → CC(CS)CC(=O)O + hydrogen ([H][H]); broken C-H in CC(C)CC(=O)O 102.0, S-H in hydrogen sulfide (S) 90.9; formed C-S in CC(CS)CC(=O)O 75.6, H-H in hydrogen ([H][H]) 104.1; ΔH 192.9 - 179.7 = 13.2 kcal/mol

CC(=O)Oc1csc(C=O)n1 + chloromethane (CCl) → methane (C) + O=Cc1nc(OC(=O)CCl)cs1; broken H-C in CC(=O)Oc1csc(C=O)n1 98.2, C-Cl in chloromethane (CCl) 83.6; formed H-C in methane (C) 104.7, C-Cl in O=Cc1nc(OC(=O)CCl)cs1 75.3; ΔH 181.8 - 180.0 = 1.8 kcal/mol

CC(=O)NCC(O)(O)c1ccc(Cl)cc1 + hydrogen chloride (Cl) → CC(=O)NCC(O)(O)Cl + chlorobenzene (Clc1ccccc1); broken C-C in CC(=O)NCC(O)(O)c1ccc(Cl)cc1 100.7, Cl-H in hydrogen chloride (Cl) 103.0; formed C-Cl in CC(=O)NCC(O)(O)Cl 84.8, C-H in chlorobenzene (Clc1ccccc1) 113.4; ΔH 203.7 - 198.2 = 5.5 kcal/mol